**Calculated enthalpies of homolysis of CC(C)CC(C)C#N (isolated molecules, 298.15 K, from a machine-learned potential, ±1.9 kJ/mol)**

bond: radicals formed; enthalpy of homolysis (kJ/mol)
C-C: C[CH]CC(C)C + [C]#N; 501.4
C-H: [CH2]C(C#N)CC(C)C + hydrogen atom ([H]); 433.1
C-H: [CH2]C(C)CC(C)C#N + hydrogen atom ([H]); 426.4
C-H: CC(C)[CH]C(C)C#N + hydrogen atom ([H]); 420.6
C-H: C[C](C)CC(C)C#N + hydrogen atom ([H]); 404.7
C-H: C[C](C#N)CC(C)C + hydrogen atom ([H]); 375.7
C-C: isopropyl radical (C[CH]C) + [CH2]C(C)C#N; 374.7
C-C: methyl radical ([CH3]) + C[CH]CC(C)C#N; 370.3
C-C: CC(C)C[CH]C#N + methyl radical ([CH3]); 342.9
C-C: [CH2]C(C)C + C[CH]C#N; 341.9